## Calculated proton affinities of CP(C)CC(CO)C1CC1 (gas phase, 298.15 K, ±0.02 eV)

ion formed: atom, proton affinity (eV)
- C[PH+](C)CC(CO)C1CC1: P, 10.288